Calculated bonds broken and formed (gas phase, 298.15 K, bond dissociation enthalpies in kJ/mol, from a machine-learned potential, ±2 kJ/mol):

CC(CO)OP(=O)(O)O + O -> OCO + CCOP(=O)(O)O
Broken: C-C in CC(CO)OP(=O)(O)O 380, O-H in O 496
Formed: C-O in OCO 413, C-H in CCOP(=O)(O)O 411
ΔH = 876 - 824 = 52 kJ/mol

CCOC1CCN1 + OO -> OC1CCN1 + CCOO
Broken: C-O in CCOC1CCN1 372, O-O in OO 210
Formed: C-O in OC1CCN1 417, O-O in CCOO 185
ΔH = 582 - 602 = -20 kJ/mol

CC(=O)NCC(=O)Cl + C -> CC(=O)Cl + CNC(C)=O
Broken: C-C in CC(=O)NCC(=O)Cl 332, C-H in C 438
Formed: C-C in CC(=O)Cl 367, C-H in CNC(C)=O 392
ΔH = 770 - 759 = 11 kJ/mol

CCC(Cl)OC + [H][H] -> COCCl + CC
Broken: C-C in CCC(Cl)OC 372, H-H in [H][H] 435
Formed: C-H in COCCl 403, C-H in CC 423
ΔH = 807 - 826 = -19 kJ/mol

C#CCC=CCCl + Cl -> ClCCl + C#CCC=C
Broken: C-C in C#CCC=CCCl 420, Cl-H in Cl 431
Formed: C-Cl in ClCCl 330, C-H in C#CCC=C 469
ΔH = 851 - 799 = 52 kJ/mol